Computed forces (±0.009 eV/Å), one bond to hydrogen stretched or pressed. Atoms in the order of the SMILES, hydrogens last

molecule                 bond    relaxed length (Å)  length (Å)  force on H, away from its neighbour (eV/Å)  energy above the relaxed shape (eV)
C=C(/C=C/c1ccccc1)C(F)F  C1–H14  1.07                1.40        -4.80                                       1.05